# Geometry and vibrations, calculated (isolated molecules, Å, at the energy minimum)

## C[C@H]1C[C@H](C[C@@H](COCO)[N+](=O)[O-])[C@H](Cl)O1, C9H16ClNO5

Frequencies (harmonic, cm-1): 29, 31, 40, 54, 69, 80, 99, 123, 136, 185, 220, 250, 258, 261, 302, 324, 388, 391, 424, 471, 484, 492, 546, 603, 621, 651, 684, 745, 759, 823, 863, 886, 909, 931, 952, 967, 1034, 1043, 1064, 1074, 1085, 1102, 1114, 1134, 1144, 1156, 1170, 1173, 1230, 1235, 1277, 1288, 1292, 1320, 1330, 1332, 1350, 1363, 1373, 1390, 1394, 1397, 1402, 1422, 1424, 1426, 1453, 1473, 1491, 1493, 1503, 1505, 1530, 1614, 3025, 3031, 3042, 3046, 3058, 3061, 3071, 3108, 3110, 3112, 3121, 3123, 3135, 3149, 3161, 3796
Zero-point energy: 7.179 eV
Entropy at 298.15 K (vibrations below 60 cm^-1 counted as 60): 555.1 J/(mol K)
Rotational constants (GHz): 0.838, 0.269, 0.239

32
C9H16ClNO5
C -2.3060 0.4734 3.8096
O -2.9010 0.5224 2.5395
H 1.4956 -1.3021 0.5406
C 2.6079 -1.1816 -3.4865
H -0.0098 1.7869 -0.0618
H -3.0893 0.1000 4.4672
C -2.1354 1.1615 1.5432
N -1.7783 -1.0446 0.5748
C 0.5179 -0.0547 -1.0245
H 0.0174 -0.9712 -1.3530
O 2.6141 -1.0114 -1.1039
H 2.6572 -0.6256 -4.4221
H -1.2959 1.0833 -1.0464
C 1.2350 0.5722 -2.2208
C 1.7041 -0.5360 -0.1983
H -1.3997 -1.2132 3.5783
H -1.9848 1.4689 4.1208
H -2.8385 1.4783 0.7747
C 2.5436 -0.2260 -2.3199
H 1.4355 1.6241 -2.0209
H 3.4901 -1.8141 -3.4114
O -1.1591 -0.3238 3.8575
O -1.4647 -2.0364 1.2197
C -1.0895 0.2490 0.9120
Cl 2.4096 0.8538 0.7717
C -0.4929 0.8512 -0.3459
H -1.6188 2.0393 1.9438
O -2.6126 -1.0232 -0.3139
H -0.3306 -0.0208 1.6382
H 3.4072 0.4397 -2.3241
H 1.7238 -1.8186 -3.5039
H 0.6481 0.4993 -3.1342

## C[C@H]1C[C@@H](CC2CCCC2)[C@H]([N+](=O)[O-])C1, C12H21NO2

Frequencies (harmonic, cm-1): 7, 27, 56, 58, 70, 89, 141, 173, 208, 231, 243, 275, 295, 358, 391, 405, 439, 447, 555, 582, 628, 649, 709, 749, 770, 833, 843, 849, 872, 896, 909, 922, 942, 952, 958, 967, 990, 1006, 1034, 1052, 1069, 1072, 1100, 1122, 1135, 1139, 1175, 1187, 1198, 1218, 1225, 1256, 1269, 1274, 1283, 1290, 1304, 1308, 1326, 1329, 1331, 1346, 1348, 1361, 1363, 1375, 1390, 1397, 1412, 1417, 1421, 1479, 1486, 1489, 1498, 1500, 1502, 1504, 1509, 1525, 1604, 3003, 3009, 3010, 3020, 3028, 3028, 3040, 3045, 3050, 3052, 3063, 3065, 3086, 3090, 3096, 3101, 3102, 3112, 3115, 3117, 3130
Zero-point energy: 8.770 eV
Entropy at 298.15 K (vibrations below 60 cm^-1 counted as 60): 519.6 J/(mol K)
Rotational constants (GHz): 1.085, 0.348, 0.295

36
C12H21NO2
H 0.8245 0.0110 1.8148
H -0.6082 1.3941 -3.0513
H 2.2318 0.4573 -2.5655
H 0.8015 -1.7477 0.0505
H -1.3244 -0.8924 -2.4741
H -2.1808 -0.3237 1.6787
H 1.6590 2.1245 -2.5381
H 1.8734 0.4978 -0.2597
H 0.9746 -2.2555 2.7491
H -2.3301 -0.2194 3.9922
C 0.0164 -1.7356 2.7367
H -0.7630 -2.4757 2.5296
C -0.1936 -0.0531 -0.8016
H 0.6231 -0.5079 4.3931
H -0.4500 -0.0882 -5.0520
H -0.9498 -1.8176 0.1429
H 1.2014 -0.5193 -4.6052
C 1.3795 1.0953 -2.3202
H -1.0666 0.5700 -0.5958
H 0.8178 1.1340 -5.0891
H -0.6304 -1.6554 4.8327
C 0.4461 0.2666 -4.5438
C -1.2973 0.1570 2.1079
N 0.7094 2.1904 -0.1824
H -1.1090 1.0280 4.1083
C -0.0526 -0.6327 1.6830
H 0.3604 -1.4131 -2.3924
C -0.0916 -1.1462 0.2522
O -0.1323 2.8925 -0.7242
H -1.2864 1.1878 1.7550
C -0.2859 -0.9955 4.0385
C 0.1534 0.6119 -3.0962
C -0.3127 -0.5617 -2.2407
C 1.0399 0.8829 -0.8392
O 1.2892 2.4718 0.8563
C -1.3370 0.0676 3.6500